Enthalpies of homolysis, calculated (gas phase, 298.15 K, ±0.5 kcal/mol)

CCC=CCC=O:

bond: radicals formed | enthalpy of homolysis (kcal/mol)
C-H: CCC=[C]CC=O + [H] | 109.1
C-H: CC[C]=CCC=O + [H] | 108.1
C-H: [CH2]CC=CCC=O + [H] | 102.1
C-C: [CH2]C + [CH]=CCC=O | 100.5
C-C: [CH]=CCC + [CH2]C=O | 94.0
C-H: CCC=CC[C]=O + [H] | 88.9
C-H: C[CH]C=CCC=O + [H] | 84.8
C-H: CCC=C[CH]C=O + [H] | 79.0
C-C: [CH3] + [CH2]C=CCC=O | 75.1
C-C: [CH2]C=CCC + [CH]=O | 68.5

CN(C)C=CC(C=O)CO:

C-H: CN(C)C=[C]C(C=O)CO + [H] | 110.7
O-H: CN(C)C=CC(C=O)C[O] + [H] | 107.7
C-H: CN(C)[C]=CC(C=O)CO + [H] | 106.0
C-N: C[N]C + [CH]=CC(C=O)CO | 96.8
C-O: [CH2]C(C=O)C=CN(C)C + [OH] | 96.6
C-H: CN(C)C=CC([CH]O)C=O + [H] | 95.2
C-C: [CH]=CN(C)C + O=C[CH]CO | 94.5
C-H: [CH2]N(C)C=CC(C=O)CO + [H] | 92.0
C-H: CN(C)C=CC([C]=O)CO + [H] | 90.7
C-H: CN(C)C=C[C](C=O)CO + [H] | 73.9
C-C: CN(C)C=C[CH]CO + [CH]=O | 70.3
C-N: [CH3] + C[N]C=CC(C=O)CO | 69.4
C-C: CN(C)C=C[CH]C=O + [CH2]O | 62.9